**Computed electron affinities of radicals (isolated molecules, 298.15 K, from a machine-learned potential, ±2 kJ/mol)**

radical	anion	electron affinity (kJ/mol)
[N-]=[N+]=NC(=O)[CH]C(N)=O	[N-]=[N+]=NC(=O)[CH-]C(N)=O	263.2
[N-]=[N+]=NC(=O)CC([NH])=O	[N-]=[N+]=NC(=O)CC([NH-])=O	320.7